**Reaction energies (computed, gas phase, 298.15 K, ±2 to 5 kJ/mol)**

| reaction | type | reaction enthalpy (kJ/mol) | ΔG (kJ/mol) |
| --- | --- | --- | --- |
| CC(=O)C(C)CC(N)=O + CO (methanol) ⇌ COC(C)(O)C(C)CC(N)=O | addition of methanol to the carbonyl group | -39 | 21 |
| CC(=O)C(C)CC(N)=O + O (water) ⇌ CC(CC(N)=O)C(C)(O)O | hydration of the carbonyl group | -26 | 27 |
| CC(=O)C(C)CC(N)=O + [H][H] (hydrogen) ⇌ CC(O)C(C)CC(N)=O | hydrogenation of the C=O bond | -58 | -17 |
| CC(=O)C(C)CC(N)=O + O (water) ⇌ CC(=O)C(C)CC(=O)O + N (ammonia) | hydrolysis of the C(=O)-N bond | 4 | 5 |
| O=Cc1cccc(C(=O)CCl)c1 + ClCl (chlorine) ⇌ O=Cc1cccc(C(=O)CCl)c1Cl + Cl (hydrogen chloride) | chlorination of the aromatic ring | -98 | -96 |
| O=Cc1cccc(C(=O)CCl)c1 + CN (methylamine) ⇌ CN=C(CCl)c1cccc(C=O)c1 + O (water) | imine formation with methylamine | -8 | -2 |
| O=Cc1cccc(C(=O)CCl)c1 + O (water) ⇌ O=Cc1cccc(C(O)(O)CCl)c1 | hydration of the carbonyl group | -31 | 19 |
| O=Cc1cccc(C(=O)CCl)c1 + CO (methanol) ⇌ COC(O)c1cccc(C(=O)CCl)c1 | addition of methanol to the carbonyl group | -38 | 15 |
| C=CC1(C)CC(Cl)(C(=O)N(C)C2([Si](C)(C)C)CCCC(Cl)CO2)C1 ⇌ C=CC1(C)C=C(C(=O)N(C)C2([Si](C)(C)C)CCCC(Cl)CO2)C1 + Cl (hydrogen chloride) | loss of hydrogen chloride | 76 | 25 |
| C=CC1(C)CC(Cl)(C(=O)N(C)C2([Si](C)(C)C)CCCC(Cl)CO2)C1 + O (water) ⇌ CN(C(=O)C1(Cl)CC(C)(CCO)C1)C1([Si](C)(C)C)CCCC(Cl)CO1 | addition of water to the C=C bond | -36 | 13 |
| C=CC1(C)CC(Cl)(C(=O)N(C)C2([Si](C)(C)C)CCCC(Cl)CO2)C1 + [H][H] (hydrogen) ⇌ C=CC(C)CC(C)(Cl)C(=O)N(C)C1([Si](C)(C)C)CCCC(Cl)CO1 | opening of the four-membered ring with hydrogen | -105 | -73 |
| C=CC1(C)CC(Cl)(C(=O)N(C)C2([Si](C)(C)C)CCCC(Cl)CO2)C1 + O (water) ⇌ C=CC1(C)CC(Cl)(C(=O)N(C)C2([Si](C)(C)C)CCCC(O)CO2)C1 + Cl (hydrogen chloride) | exchange of chlorine for hydroxyl | 15 | 18 |
| C=Cc1ccc2nc(O)[nH]c2c1 + O (water) ⇌ OCCc1ccc2nc(O)[nH]c2c1 | addition of water to the C=C bond | -32 | 16 |
| C=Cc1ccc2nc(O)[nH]c2c1 + BrBr (bromine) ⇌ Oc1nc2ccc(C(Br)CBr)cc2[nH]1 | addition of bromine to the C=C bond | -112 | -63 |
| C=Cc1ccc2nc(O)[nH]c2c1 + Br (hydrogen bromide) ⇌ CC(Br)c1ccc2nc(O)[nH]c2c1 | addition of hydrogen bromide to the C=C bond | -69 | -23 |
| C=Cc1ccc2nc(O)[nH]c2c1 + O[N+](=O)[O-] (nitric acid) ⇌ C=Cc1cc([N+](=O)[O-])c2nc(O)[nH]c2c1 + O (water) | nitration of the aromatic ring with nitric acid | -111 | -105 |